**Enthalpies of isomers, calculated (gas phase, 298.15 K)**

**C8H8OS (±0.8 kJ/mol)**

isomer: ΔH relative to the lowest isomer listed (kJ/mol)
O/C=C\C=C/c1cccs1: 11
O/C=C/C=C\c1cccs1: 10
O/C=C\C=C\c1cccs1: 1
O/C=C/C=C/c1cccs1: 0

**C11H10N2O (±1 kJ/mol)**

C#C[C@@H]1NC(=O)[C@@H]1c1ccc(N)cc1: 1
C#C[C@@H]1NC(=O)[C@H]1c1ccc(N)cc1: 0

**C4H6O2 (±0.7 kJ/mol)**

C=CC/C=[O+]/[O-]: 15
C=CC/C=[O+]\[O-]: 0

**C9H13NO2 (±0.9 kJ/mol)**

C=C/C=C\OCC(=C)NC(C)=O: 5
C=C/C=C/OCC(=C)NC(C)=O: 0

**C10H13NOS (±1 kJ/mol)**

C[S@@](=O)[C@H]1CC[C@H]1c1ccncc1: 16
C[S@@](=O)[C@@H]1CC[C@@H]1c1ccncc1: 10
C[S@@](=O)[C@@H]1CC[C@H]1c1ccncc1: 3
C[S@@](=O)[C@H]1CC[C@@H]1c1ccncc1: 0

**C13H10F3NO (±3 kJ/mol)**

FC(F)(F)c1ccc([C@@H]2N[C@H]2c2ccco2)cc1: 87
N#Cc1ccc([C@@H]2CCC=C2OC(F)(F)F)cc1: 0

**C8H7BrOS (±2 kJ/mol)**

O=C[C@@H](/C=C\Br)c1cccs1: 106
O=C(CS)c1cccc(Br)c1: 2
O=C(CBr)c1cccc(S)c1: 0

**C14H24N2S (±1.1 kJ/mol)**

C(=N\[C@@H]1CCNC1)/[C@@H]1CC[C@@H]2CCSC[C@@H]2C1: 35
C(=N/[C@@H]1CCNC1)/[C@H]1CC[C@H]2CCSC[C@H]2C1: 34
C(=N/[C@@H]1CCNC1)/[C@H]1CC[C@@H]2CCSC[C@H]2C1: 18
C(=N\[C@@H]1CCNC1)/[C@@H]1CC[C@@H]2CCSC[C@H]2C1: 0